Calculated bond strengths (gas phase, 298.15 K, machine-learned potential, ±1.9 kJ/mol)

NCC=CC[N+](=O)[O-]

| bond | radicals formed | bond dissociation enthalpy (kJ/mol) |
| --- | --- | --- |
| C-N | [NH2] (amino radical) + [CH2]C=CC[N+](=O)[O-] | 298.1 |
| C-C | [CH2]N + [CH]=CC[N+](=O)[O-] | 397.0 |
| C-C | [CH]=CCN + [CH2][N+](=O)[O-] | 424.1 |
| N-H | [NH]CC=CC[N+](=O)[O-] + [H] (hydrogen atom) | 420.2 |
| C-H | N[CH]C=CC[N+](=O)[O-] + [H] (hydrogen atom) | 316.4 |
| C-H | NC[C]=CC[N+](=O)[O-] + [H] (hydrogen atom) | 454.4 |
| C-H | NCC=[C]C[N+](=O)[O-] + [H] (hydrogen atom) | 458.9 |
| C-H | NCC=C[CH][N+](=O)[O-] + [H] (hydrogen atom) | 354.2 |
| C-N | [CH2]C=CCN + O=[N+][O-] | 194.9 |

CSCC=NCC=O

| bond | radicals formed | bond dissociation enthalpy (kJ/mol) |
| --- | --- | --- |
| C-S | [CH3] (methyl radical) + O=CCN=CC[S] | 315.3 |
| C-S | C[S] + [CH2]C=NCC=O | 263.0 |
| C-C | [CH2]SC + [CH]=NCC=O | 353.5 |
| C-N | CSCC=[N] + [CH2]C=O | 282.6 |
| C-C | [CH2]N=CCSC + [CH]=O (formyl radical) | 295.3 |
| C-H | [CH2]SCC=NCC=O + [H] (hydrogen atom) | 395.6 |
| C-H | CS[CH]C=NCC=O + [H] (hydrogen atom) | 355.8 |
| C-H | CSC[C]=NCC=O + [H] (hydrogen atom) | 412.1 |
| C-H | CSCC=N[CH]C=O + [H] (hydrogen atom) | 336.8 |
| C-H | CSCC=NC[C]=O + [H] (hydrogen atom) | 373.6 |

C=CCC(CBr)=NC

| bond | radicals formed | bond dissociation enthalpy (kJ/mol) |
| --- | --- | --- |
| C-C | [CH]=C (vinyl radical) + [CH2]C(CBr)=NC | 379.5 |
| C-C | [CH2]C=C (allyl radical) + CN=[C]CBr | 312.1 |
| C-C | C=CC[C]=NC + [CH2]Br | 364.8 |
| C-Br | [CH2]C(CC=C)=NC + [Br] (bromine atom) | 252.1 |
| C-N | C=CCC(=[N])CBr + [CH3] (methyl radical) | 306.6 |
| C-H | [CH]=CCC(CBr)=NC + [H] (hydrogen atom) | 468.0 |
| C-H | C=[C]CC(CBr)=NC + [H] (hydrogen atom) | 450.4 |
| C-H | C=C[CH]C(CBr)=NC + [H] (hydrogen atom) | 355.0 |
| C-H | C=CCC([CH]Br)=NC + [H] (hydrogen atom) | 374.3 |
| C-H | [CH2]N=C(CBr)CC=C + [H] (hydrogen atom) | 362.2 |

NC1COC(O)C1

| bond | radicals formed | bond dissociation enthalpy (kJ/mol) |
| --- | --- | --- |
| C-N | [NH2] (amino radical) + OC1C[CH]CO1 | 361.1 |
| C-O | NC1C[CH]OC1 + [OH] (hydroxyl radical) | 417.4 |
| N-H | [NH]C1COC(O)C1 + [H] (hydrogen atom) | 425.8 |
| C-H | N[C]1COC(O)C1 + [H] (hydrogen atom) | 393.7 |
| C-H | NC1[CH]OC(O)C1 + [H] (hydrogen atom) | 393.1 |
| C-H | NC1CO[C](O)C1 + [H] (hydrogen atom) | 407.3 |
| O-H | NC1COC([O])C1 + [H] (hydrogen atom) | 448.9 |
| C-H | NC1[CH]C(O)OC1 + [H] (hydrogen atom) | 425.4 |

COC(C)(C)CS

| bond | radicals formed | bond dissociation enthalpy (kJ/mol) |
| --- | --- | --- |
| C-O | [CH3] (methyl radical) + CC(C)([O])CS | 345.4 |
| C-O | C[O] (methoxy radical) + C[C](C)CS | 349.4 |
| C-C | CO[C](C)CS + [CH3] (methyl radical) | 349.9 |
| C-C | CO[C](C)C + [CH2]S | 331.7 |
| C-S | [CH2]C(C)(C)OC + [SH] (sulfanyl radical) | 315.7 |
| C-H | [CH2]OC(C)(C)CS + [H] (hydrogen atom) | 399.4 |
| C-H | [CH2]C(C)(CS)OC + [H] (hydrogen atom) | 428.3 |
| C-H | COC(C)(C)[CH]S + [H] (hydrogen atom) | 385.2 |
| S-H | COC(C)(C)C[S] + [H] (hydrogen atom) | 363.6 |

CN(C)c1cscc1O

| bond | radicals formed | bond dissociation enthalpy (kJ/mol) |
| --- | --- | --- |
| C-N | [CH3] (methyl radical) + C[N]c1cscc1O | 267.7 |
| C-N | C[N]C + Oc1[c]csc1 | 413.1 |
| C-O | CN(C)c1[c]csc1 + [OH] (hydroxyl radical) | 466.1 |
| C-H | [CH2]N(C)c1cscc1O + [H] (hydrogen atom) | 386.9 |
| C-H | CN(C)c1[c]scc1O + [H] (hydrogen atom) | 492.8 |
| C-H | CN(C)c1cs[c]c1O + [H] (hydrogen atom) | 499.2 |
| O-H | CN(C)c1cscc1[O] + [H] (hydrogen atom) | 336.6 |

NNC(O)c1cnns1

| bond | radicals formed | bond dissociation enthalpy (kJ/mol) |
| --- | --- | --- |
| N-N | [NH2] (amino radical) + [NH]C(O)c1cnns1 | 288.7 |
| C-N | [NH]N + O[CH]c1cnns1 | 242.5 |
| C-O | NN[CH]c1cnns1 + [OH] (hydroxyl radical) | 344.1 |
| C-C | NN[CH]O + [c]1cnns1 | 436.1 |
| N-H | [NH]NC(O)c1cnns1 + [H] (hydrogen atom) | 349.6 |
| N-H | N[N]C(O)c1cnns1 + [H] (hydrogen atom) | 345.8 |
| C-H | NN[C](O)c1cnns1 + [H] (hydrogen atom) | 333.6 |
| O-H | NNC([O])c1cnns1 + [H] (hydrogen atom) | 454.4 |
| C-H | NNC(O)c1[c]nns1 + [H] (hydrogen atom) | 489.2 |

CS(=O)(=O)CC(=O)CS

| bond | radicals formed | bond dissociation enthalpy (kJ/mol) |
| --- | --- | --- |
| C-S | [CH3] (methyl radical) + O=C(CS)C[S](=O)=O | 310.8 |
| C-S | C[S](=O)=O + [CH2]C(=O)CS | 274.6 |
| C-C | [CH2]S(C)(=O)=O + O=[C]CS | 362.5 |
| C-C | CS(=O)(=O)C[C]=O + [CH2]S | 338.2 |
| C-S | [CH2]C(=O)CS(C)(=O)=O + [SH] (sulfanyl radical) | 286.9 |
| C-H | [CH2]S(=O)(=O)CC(=O)CS + [H] (hydrogen atom) | 437.9 |
| C-H | CS(=O)(=O)[CH]C(=O)CS + [H] (hydrogen atom) | 418.1 |
| C-H | CS(=O)(=O)CC(=O)[CH]S + [H] (hydrogen atom) | 341.8 |
| S-H | CS(=O)(=O)CC(=O)C[S] + [H] (hydrogen atom) | 366.5 |